Calculated tautomers (isolated molecules, 298.15 K, ±0.8 kcal/mol):

tautomer A: tautomer B, ΔH (A to B) (kcal/mol), ΔG (A to B) (kcal/mol)
CC(O)=Nc1cc(C#N)cc(N(C)C2CCC(N)NC2F)c1: CC(=O)Nc1cc(C#N)cc(N(C)C2CCC(N)NC2F)c1, -16.1, -16.5
C=C(O)Nc1cc(C#N)cc(N(C)C2CCC(N)NC2F)c1: CC(=O)Nc1cc(C#N)cc(N(C)C2CCC(N)NC2F)c1, -25.7, -26.4
C=C(O)c1cc(NC(C)=O)cc(S(N)(=O)=O)c1CN: CC(=O)Nc1cc(C(C)=O)c(CN)c(S(N)(=O)=O)c1, -8.8, -9.2
C=C(O)Nc1cc(C(=C)O)c(CN)c(S(N)(=O)=O)c1: CC(=O)Nc1cc(C(C)=O)c(CN)c(S(N)(=O)=O)c1, -38.9, -38.7
C=C(O)Nc1cc(C(C)=O)c(CN)c(S(N)(=O)=O)c1: CC(=O)Nc1cc(C(C)=O)c(CN)c(S(N)(=O)=O)c1, -24.4, -24.9
C=C(O)c1cc(N=C(C)O)cc(S(N)(=O)=O)c1CN: CC(=O)Nc1cc(C(C)=O)c(CN)c(S(N)(=O)=O)c1, -19.4, -20.4
CC(=O)N=C1C=C(C=NC2CCCC2)CC(=S)C1=[N+]([O-])O: CC(=O)Nc1cc(C=NC2CCCC2)cc(S)c1[N+](=O)[O-], -43.5, -44.1
CC(=O)N=C1C=C(C=NC2CCCC2)CC(S)=C1[N+](=O)[O-]: CC(=O)Nc1cc(C=NC2CCCC2)cc(S)c1[N+](=O)[O-], -29.1, -29.8
CC(=O)N=C1CC(C=NC2CCCC2)=CC(=S)C1=[N+]([O-])O: CC(=O)Nc1cc(C=NC2CCCC2)cc(S)c1[N+](=O)[O-], -41.3, -42.0
CC(O)=Nc1cc(Cl)cc(Br)n1: CC(=O)Nc1cc(Cl)cc(Br)n1, -6.5, -7.3
CC(=O)N=c1cc(Cl)cc(Br)[nH]1: CC(=O)Nc1cc(Cl)cc(Br)n1, -11.5, -11.9
C=C(O)N=c1cc(Cl)cc(Br)[nH]1: CC(=O)Nc1cc(Cl)cc(Br)n1, -36.6, -37.4
C=C(O)Nc1cc(Cl)cc(Br)n1: CC(=O)Nc1cc(Cl)cc(Br)n1, -22.2, -23.1
CC(O)=Nc1cc(F)ccc1C(=O)O: CC(=O)Nc1cc(F)ccc1C(=O)O, -14.9, -15.5
CC(=O)N=C1CC(F)=CC=C1C(=O)O: CC(=O)Nc1cc(F)ccc1C(=O)O, -34.3, -34.2
CC(=O)N=C1C=C(F)C=CC1C(=O)O: CC(=O)Nc1cc(F)ccc1C(=O)O, -38.0, -37.8
CC(=O)Nc1cc(N)c2c[nH]c(=N)c(C)c2c1: CC(=O)Nc1cc(N)c2cnc(N)c(C)c2c1, -19.4, -19.7
C=C(O)Nc1cc(N)c2c[nH]c(=N)c(C)c2c1: CC(=O)Nc1cc(N)c2cnc(N)c(C)c2c1, -43.0, -43.9
CC(O)=Nc1cc2c(C)c(N)[nH]cc-2c(=N)c1: CC(=O)Nc1cc(N)c2cnc(N)c(C)c2c1, -37.1, -37.9
C=C(O)Nc1cc(N)c2cnc(N)c(C)c2c1: CC(=O)Nc1cc(N)c2cnc(N)c(C)c2c1, -23.8, -24.7
CC(O)=Nc1cc(OC(=O)c2ccccn2)ccn1: CC(=O)Nc1cc(OC(=O)c2ccccn2)ccn1, -5.9, -6.9
C=C(O)N=c1cc(OC(=O)c2ccccn2)cc[nH]1: CC(=O)Nc1cc(OC(=O)c2ccccn2)ccn1, -33.3, -34.3
CC(=O)N=c1cc(OC(=O)c2ccccn2)cc[nH]1: CC(=O)Nc1cc(OC(=O)c2ccccn2)ccn1, -8.0, -8.6
C=C(O)Nc1cc(OC(=O)c2ccccn2)ccn1: CC(=O)Nc1cc(OC(=O)c2ccccn2)ccn1, -21.2, -22.1
CC(O)=Nc1ccc(C(C)(C)C)cc1N=CC1CCCC1: CC(=O)Nc1ccc(C(C)(C)C)cc1N=CC1CCCC1, -10.7, -11.8
C=C(O)Nc1ccc(C(C)(C)C)cc1N=CC1CCCC1: CC(=O)Nc1ccc(C(C)(C)C)cc1N=CC1CCCC1, -26.1, -26.9
CC(O)=Nc1ccc(C(C)(C)C)cc1NC=C1CCCC1: CC(=O)Nc1ccc(C(C)(C)C)cc1N=CC1CCCC1, -11.8, -12.6
CC(=O)Nc1ccc(C(C)(C)C)cc1NC=C1CCCC1: CC(=O)Nc1ccc(C(C)(C)C)cc1N=CC1CCCC1, -4.4, -4.8